**Electron affinities of radicals (calculated, isolated molecules, 298.15 K, from a machine-learned potential, ±0.02 eV)**

radical: anion; electron affinity (eV)
CCCOC(=O)[C](O)F: CCCOC(=O)[C-](O)F; 1.255
CC(C)C=C([O])Cc1cccs1: CC(C)C=C([O-])Cc1cccs1; 2.008
Cc1ccc(C(C[O])Cc2cccs2)cc1: Cc1ccc(C(C[O-])Cc2cccs2)cc1; 2.280
Cc1c[nH]c([S])n1: Cc1c[nH]c([S-])n1; 2.309
[CH2]S(=O)(=O)c1ccc2cc(C(=O)O)oc2c1: [CH2-]S(=O)(=O)c1ccc2cc(C(=O)O)oc2c1; 2.687
CCCOC(=O)C([O])F: CCCOC(=O)C([O-])F; 3.256
CS(=O)(=O)c1ccc2cc(C([O])=O)oc2c1: CS(=O)(=O)c1ccc2cc(C(=O)[O-])oc2c1; 4.244